# Proton affinities, computed (gas phase, 298.15 K, machine-learned potential, ±0.03 eV)

## O=c1cc(Oc2ccccc2)cc[nH]1

ion formed	atom	proton affinity (eV)
O=c1cc([OH+]c2ccccc2)cc[nH]1	O	7.778

## CC(C)CC(=O)OC(=O)COC(F)(F)F

ion formed	atom	proton affinity (eV)
CC(C)CC(=[OH+])OC(=O)COC(F)(F)F	O	8.472